# Conformers (calculated, gas phase, atoms numbered as in the SMILES, hydrogens last, machine-learned potential, ±0.4 kJ/mol)

## C[Si](C)(C)/C=C/C=C/C=C/Br

| conformer | shape | relative energy (kJ/mol) |
| --- | --- | --- |
| 1 | C1-Si2-C5-C6 -59°; C5-C6-C7-C8 -180°; C7-C8-C9-C10 180° | 0.0 |
| 2 | C1-Si2-C5-C6 122°; C5-C6-C7-C8 -22°; C7-C8-C9-C10 -180° | 8.1 |
| 3 | C1-Si2-C5-C6 65°; C5-C6-C7-C8 179°; C7-C8-C9-C10 31° | 12.9 |
| 4 | C1-Si2-C5-C6 117°; C5-C6-C7-C8 27°; C7-C8-C9-C10 33° | 20.6 |

## C[Si](C)(C)/C=C/C=C/C=C\Br

| conformer | shape | relative energy (kJ/mol) |
| --- | --- | --- |
| 1 | C1-Si2-C5-C6 0°; C5-C6-C7-C8 180°; C7-C8-C9-C10 180° | 0.0 |
| 2 | C1-Si2-C5-C6 -119°; C5-C6-C7-C8 -22°; C7-C8-C9-C10 -180° | 12.8 |
| 3 | C1-Si2-C5-C6 121°; C5-C6-C7-C8 180°; C7-C8-C9-C10 -16° | 17.1 |
| 4 | C1-Si2-C5-C6 -1°; C5-C6-C7-C8 31°; C7-C8-C9-C10 27° | 30.4 |

## C[Si](C)(C)/C=C/C=C\C=C/Br

| conformer | shape | relative energy (kJ/mol) |
| --- | --- | --- |
| 1 | C1-Si2-C5-C6 0°; C5-C6-C7-C8 -179°; C7-C8-C9-C10 179° | 0.0 |
| 2 | C1-Si2-C5-C6 60°; C5-C6-C7-C8 -180°; C7-C8-C9-C10 -180° | 5.0 |
| 3 | C1-Si2-C5-C6 -2°; C5-C6-C7-C8 40°; C7-C8-C9-C10 -171° | 12.3 |
| 4 | C1-Si2-C5-C6 -123°; C5-C6-C7-C8 174°; C7-C8-C9-C10 -56° | 14.6 |